Tautomeric equilibria, computed (gas phase, 298.15 K, ±1.5 kJ/mol)

tautomer A,tautomer B,ΔH (A to B) (kJ/mol),ΔG (A to B) (kJ/mol)
N=C(CF)CC1CO1,NC(=CF)CC1CO1,6.4,8.9
N=C(CF)CC1CO1,NC(=CC1CO1)CF,2.7,4.2
CC(=O)N(C)CCCO,C=C(O)N(C)CCCO,113.2,114.4
O=C(O)CP(=O)(O)O,O=P(O)(O)C=C(O)O,61.3,62.9
CC(C#N)C(N)=O,CC(C#N)C(=N)O,53.4,54.5
CC(C#N)C(N)=O,CC(C#N)=C(N)O,61.2,59.2
COC(=O)CP(C)C,COC(O)=CP(C)C,89.9,90.5
Sc1nccc(Br)n1,S=c1nccc(Br)[nH]1,41.3,41.4
Sc1nccc(Br)n1,S=c1nc(Br)cc[nH]1,26.8,27.1
CC(=O)CNC(C)=O,C=C(O)NCC(C)=O,104.9,109.2
CC(=O)CNC(C)=O,C=C(O)CNC(=C)O,154.8,164.1
CC(=O)CNC(C)=O,C=C(O)CN=C(C)O,105.7,111.0
CC(=O)CNC(C)=O,CC(O)=CN=C(C)O,70.1,75.5
OCCCC=NO,O=NCCCCO,72.6,66.0